## Computed conformers (isolated molecules, atoms numbered as in the SMILES, hydrogens last, from a machine-learned potential, ±0.4 kJ/mol)

### O=C(O)[C@@H]1CCCC[C@@H]1CO

| conformer | shape | relative energy (kJ/mol) |
| --- | --- | --- |
| 1 | O1-C2-O3-H12 1°; O1-C2-C4-C5 130°; C8-C9-C10-O11 -39°; C9-C10-O11-H25 -52°; C2 on C4 axial; C10 on C9 equatorial; hydrogen bond O11-H···O1 1.88 Å | 0.0 |
| 2 | O1-C2-O3-H12 -1°; O1-C2-C4-C5 105°; C8-C9-C10-O11 180°; C9-C10-O11-H25 176°; C2 on C4 axial; C10 on C9 equatorial | 0.1 |
| 3 | O1-C2-O3-H12 176°; O1-C2-C4-C5 20°; C8-C9-C10-O11 -172°; C9-C10-O11-H25 -170°; C2 on C4 axial; C10 on C9 equatorial; hydrogen bond O3-H···O11 1.88 Å | 2.5 |
| 4 | O1-C2-O3-H12 0°; O1-C2-C4-C5 111°; C8-C9-C10-O11 65°; C9-C10-O11-H25 66°; C2 on C4 axial; C10 on C9 equatorial | 5.9 |
| 5 | O1-C2-O3-H12 1°; O1-C2-C4-C5 154°; C8-C9-C10-O11 64°; C9-C10-O11-H25 69°; C2 on C4 equatorial; C10 on C9 axial | 7.5 |

### O=C(O)[C@@H]1CCCC[C@H]1CO

| conformer | shape | relative energy (kJ/mol) |
| --- | --- | --- |
| 1 | O1-C2-O3-H12 0°; O1-C2-C4-C5 -148°; C8-C9-C10-O11 72°; C9-C10-O11-H25 81°; C2 on C4 equatorial; C10 on C9 equatorial; hydrogen bond O11-H···O1 2.18 Å | 0.0 |
| 2 | O1-C2-O3-H12 -1°; O1-C2-C4-C5 97°; C8-C9-C10-O11 66°; C9-C10-O11-H25 178°; C2 on C4 equatorial; C10 on C9 equatorial | 4.0 |
| 3 | O1-C2-O3-H12 -1°; O1-C2-C4-C5 87°; C8-C9-C10-O11 -60°; C9-C10-O11-H25 -174°; C2 on C4 equatorial; C10 on C9 equatorial | 7.0 |
| 4 | O1-C2-O3-H12 0°; O1-C2-C4-C5 -95°; C8-C9-C10-O11 178°; C9-C10-O11-H25 54°; C2 on C4 equatorial; C10 on C9 equatorial | 7.8 |
| 5 | O1-C2-O3-H12 1°; O1-C2-C4-C5 -107°; C8-C9-C10-O11 61°; C9-C10-O11-H25 167°; C2 on C4 equatorial; C10 on C9 equatorial | 8.1 |

### O=C(O)[C@@H]1CCCC[C@@H]1Cl

| conformer | shape | relative energy (kJ/mol) |
| --- | --- | --- |
| 1 | O1-C2-O3-H11 2°; O1-C2-C4-C5 -1°; C2 on C4 equatorial; Cl10 on C9 axial | 0.0 |
| 2 | O1-C2-O3-H11 -1°; O1-C2-C4-C5 176°; C2 on C4 equatorial; Cl10 on C9 axial | 3.1 |
| 3 | O1-C2-O3-H11 0°; O1-C2-C4-C5 76°; C2 on C4 axial; Cl10 on C9 equatorial | 5.9 |
| 4 | O1-C2-O3-H11 -2°; O1-C2-C4-C5 -97°; C2 on C4 axial; Cl10 on C9 equatorial | 12.0 |
| 5 | O1-C2-O3-H11 179°; O1-C2-C4-C5 -14°; C2 on C4 axial; Cl10 on C9 equatorial | 17.3 |

### O=C(O)[C@@H]1CCCC[C@H]1Cl

| conformer | shape | relative energy (kJ/mol) |
| --- | --- | --- |
| 1 | O1-C2-O3-H11 1°; O1-C2-C4-C5 77°; C2 on C4 equatorial; Cl10 on C9 equatorial | 0.0 |
| 2 | O1-C2-O3-H11 -2°; O1-C2-C4-C5 -101°; C2 on C4 equatorial; Cl10 on C9 equatorial | 2.4 |
| 3 | O1-C2-O3-H11 1°; O1-C2-C4-C5 127°; C2 on C4 axial; Cl10 on C9 axial | 2.8 |
| 4 | O1-C2-O3-H11 -1°; O1-C2-C4-C5 -12°; C2 on C4 axial; Cl10 on C9 axial | 5.2 |
| 5 | O1-C2-O3-H11 168°; O1-C2-C4-C5 20°; C2 on C4 equatorial; Cl10 on C9 equatorial | 18.7 |

### O=C(O)[C@@H]1CCCC[C@H]1F

| conformer | shape | relative energy (kJ/mol) |
| --- | --- | --- |
| 1 | O1-C2-O3-H11 0°; O1-C2-C4-C5 78°; C2 on C4 equatorial; F10 on C9 equatorial | 0.0 |
| 2 | O1-C2-O3-H11 0°; O1-C2-C4-C5 124°; C2 on C4 axial; F10 on C9 axial | 2.1 |
| 3 | O1-C2-O3-H11 -1°; O1-C2-C4-C5 -103°; C2 on C4 equatorial; F10 on C9 equatorial | 2.4 |
| 4 | O1-C2-O3-H11 174°; O1-C2-C4-C5 -8°; C2 on C4 equatorial; F10 on C9 equatorial | 10.2 |
| 5 | O1-C2-O3-H11 -1°; O1-C2-C4-C5 107° | 22.1 |